**Calculated bond strengths of CC(C)N(O)C(=O)O (isolated molecules, 298.15 K, from a machine-learned potential, ±1.9 kJ/mol)**

bond	radicals formed	bond dissociation enthalpy (kJ/mol)
C-O	CC(C)N(O)[C]=O + [OH]	452
C-H	[CH2]C(C)N(O)C(=O)O + [H]	431
C-H	C[C](C)N(O)C(=O)O + [H]	401
O-H	CC(C)N(O)C([O])=O + [H]	363
C-C	[CH3] + C[CH]N(O)C(=O)O	354
C-N	CC(C)[N]O + O=[C]O	325
O-H	CC(C)N([O])C(=O)O + [H]	307
C-N	C[CH]C + O=C(O)[N]O	302
N-O	CC(C)[N]C(=O)O + [OH]	278